Computed reaction thermochemistry (gas phase, 298.15 K, ±0.02 eV)

reaction: type | reaction enthalpy (eV)
- NC(O)CB(O)O + ClCl → NC(O)C(Cl)B(O)O + Cl: chlorination of a saturated carbon | -1.206
- NC(O)CB(O)O + C → CB(O)O + CC(N)O: exchange of groups with methane | 0.255
- NC(O)CB(O)O → NC=CB(O)O + O: loss of water | 0.404
- NC(O)CB(O)O + C → CCB(O)O + NCO: exchange of groups with methane | 0.559
- NC(O)CO + C → CC(N)O + CO: exchange of groups with methane | 0.298
- NC(O)CO → NC(=O)CO + [H][H]: loss of hydrogen from the alcohol | 0.062
- NC(O)CO → NC=CO + O: loss of water | 0.444
- NC(O)CO → NC(O)C=O + [H][H]: loss of hydrogen from the alcohol | 0.816
- NC(O)C[SiH3] + ClCl → NC(O)C([SiH3])Cl + Cl: chlorination of a saturated carbon | -1.245
- NC(O)C[SiH3] + ClCl → NC(O)(Cl)C[SiH3] + Cl: chlorination of a saturated carbon | -1.520
- NC(O)C[SiH3] → NC(=O)C[SiH3] + [H][H]: loss of hydrogen from the alcohol | 0.021
- NC(O)C[SiH3] → NC=C[SiH3] + O: loss of water | 0.376
- NC(O)Cc1cccs1 + ClCl → NC(O)Cc1ccc(Cl)s1 + Cl: chlorination of the aromatic ring | -1.093
- NC(O)Cc1cccs1 + O[N+](=O)[O-] → NC(O)Cc1sccc1[N+](=O)[O-] + O: nitration of the aromatic ring with nitric acid | -1.231
- NC(O)Cc1cccs1 + ClCl → NC(O)Cc1cc(Cl)cs1 + Cl: chlorination of the aromatic ring | -1.197
- NC(O)Cc1cccs1 + C → CC(N)O + Cc1cccs1: exchange of groups with methane | 0.182
- NC(S)CC(=O)O + C → CC(=O)O + CC(N)S: exchange of groups with methane | 0.101
- NC(S)CC(=O)O + CN → CNC(=O)CC(N)S + O: condensation of the acid with methylamine | -0.344
- NC(S)CC(=O)O + C → CCC(=O)O + NCS: exchange of groups with methane | 0.228
- NC(S)CC(=O)O + CO → COC(=O)CC(N)S + O: esterification with methanol | -0.218
- NC(S)Cc1cccs1 + C → CCc1cccs1 + NCS: exchange of groups with methane | 0.289
- NC(S)Cc1cccs1 + O[N+](=O)[O-] → NC(S)Cc1cc([N+](=O)[O-])cs1 + O: nitration of the aromatic ring with nitric acid | -1.248
- NC(S)Cc1cccs1 + ClCl → NC(S)C(Cl)c1cccs1 + Cl: chlorination of a saturated carbon | -1.188
- NC(S)Cc1cccs1 + ClCl → NC(S)(Cl)Cc1cccs1 + Cl: chlorination of a saturated carbon | -1.379
- NCC(N)CBr + ClCl → NCC(N)(Cl)CBr + Cl: chlorination of a saturated carbon | -1.521
- NCC(N)CBr + ClCl → NC(Cl)C(N)CBr + Cl: chlorination of a saturated carbon | -1.553
- NCC(N)CBr + Cl → NCC(N)CCl + Br: exchange of bromine for chlorine | 0.097
- NCC(N)CBr + C → CCN + NCCBr: exchange of groups with methane | 0.292
- NCC(N)CC1CCC1 + C → CC(N)CC1CCC1 + CN: exchange of groups with methane | 0.203
- NCC(N)CC1CCC1 + C → CC(N)CN + CC1CCC1: exchange of groups with methane | 0.074
- NCC(N)CC1CCC1 + [H][H] → CCCCCC(N)CN: opening of the four-membered ring with hydrogen | -1.467
- NCC(N)CC1CCC1 + ClCl → NCC(N)CC1(Cl)CCC1 + Cl: chlorination of a saturated carbon | -1.501